Tautomers, computed (gas phase, 298.15 K, from a machine-learned potential, ±0.5 kcal/mol)

tautomer A: tautomer B; ΔH (A to B) (kcal/mol); ΔG (A to B) (kcal/mol)
- CC(=O)Oc1cscc1C(N)=O: CC(=O)Oc1cscc1C(=N)O; 11.5; 12.0
- CC(=O)Oc1cscc1C(N)=O: C=C(O)Oc1cscc1C(=N)O; 37.3; 38.1
- CC(=O)Oc1cscc1C(N)=O: C=C(O)Oc1cscc1C(N)=O; 23.4; 24.9
- C=CCOCC=O: C=CCOC=CO; 4.8; 5.6
- C=CCNc1cccc(O)c1: C=CCNC1=CC(=O)CC=C1; 11.6; 10.6
- C=CCNc1cccc(O)c1: C=CCNC1=CC(=O)C=CC1; 11.4; 10.7
- C=CCNc1cccc(O)c1: C=CCNC1=CC=CC(=O)C1; 13.6; 12.5
- C=CCNc1cccc(O)c1: C=CCN=C1C=C(O)C=CC1; 22.5; 22.2
- NC(=O)CN=CCS: N=C(O)CN=CCS; 12.3; 12.8
- NC(=O)CN=CCS: NC(O)=CN=CCS; 15.1; 15.7
- CN(C)CNC(=O)CCCl: CN(C)CNC(O)=CCCl; 21.0; 21.3
- CN(C)CNC(=O)CCCl: CN(C)CN=C(O)CCCl; 9.7; 10.3
- COC(=O)c1nc(C)c[nH]1: COC(O)=C1N=CC(C)=N1; 22.8; 23.0
- COC(=O)c1nc(C)c[nH]1: C=c1cnc(=C(O)OC)[nH]1; 44.3; 44.2
- COC(=O)c1nc(C)c[nH]1: COC(=O)C1N=CC(C)=N1; 20.2; 20.1
- COC(=O)c1nc(C)c[nH]1: COC(=O)c1ncc(C)[nH]1; 0.3; 0.3
- CSCN(C)C(=O)COC(C)=O: C=C(O)OCC(=O)N(C)CSC; 27.2; 27.8
- CSCN(C)C(=O)COC(C)=O: C=C(O)OC=C(O)N(C)CSC; 52.2; 52.2
- CSCN(C)C(=O)COC(C)=O: CSCN(C)C(O)=COC(C)=O; 22.9; 23.5
- CSc1cccc(C(=O)NCN)c1: CSc1cccc(C(O)=NCN)c1; 10.9; 11.5